# Conformers, calculated (gas phase, atoms numbered as in the SMILES, hydrogens last, ±0.4 kJ/mol)

## C[Si](C)(C)[C@@H]1C=C[C@@H](CCO)C=C1

conformer	shape	ΔE (kJ/mol)
1	C1-Si2-C5-C6 61°; C7-C8-C9-C10 67°; C8-C9-C10-O11 -69°; C9-C10-O11-H31 62°	0.0
2	C1-Si2-C5-C6 61°; C7-C8-C9-C10 63°; C8-C9-C10-O11 180°; C9-C10-O11-H31 180°	4.8
3	C1-Si2-C5-C6 -179°; C7-C8-C9-C10 -174°; C8-C9-C10-O11 58°; C9-C10-O11-H31 -180°	5.9
4	C1-Si2-C5-C6 61°; C7-C8-C9-C10 -171°; C8-C9-C10-O11 63°; C9-C10-O11-H31 -69°	7.2
5	C1-Si2-C5-C6 -59°; C7-C8-C9-C10 -168°; C8-C9-C10-O11 179°; C9-C10-O11-H31 -60°	8.2

## C[Si](C)(C)[C@@H]1C=C[C@H](CCl)C=C1

conformer	shape	ΔE (kJ/mol)
1	C1-Si2-C5-C6 62°; C7-C8-C9-Cl10 64°	0.0
2	C1-Si2-C5-C6 63°; C7-C8-C9-Cl10 -64°	5.2

## C[Si](C)(C)[C@@H]1C=C[C@H](CO)C=C1

conformer	shape	ΔE (kJ/mol)
1	C1-Si2-C5-C6 180°; C7-C8-C9-O10 -64°; C8-C9-O10-H28 46°	0.0
2	C1-Si2-C5-C6 -177°; C7-C8-C9-O10 172°; C8-C9-O10-H28 177°	3.3
3	C1-Si2-C5-C6 -176°; C7-C8-C9-O10 -63°; C8-C9-O10-H28 -180°	8.9

## C[Si](C)(C)[C@@H]1C=C[C@H](c2cccs2)C=C1

conformer	shape	ΔE (kJ/mol)
1	C1-Si2-C5-C6 63°; C7-C8-C9-C10 117°	0.0
2	C1-Si2-C5-C6 -59°; C7-C8-C9-C10 -49°	2.6

## Cc1ccc([C@@H]2C=C[C@@H](B(O)O)C=C2)cc1

conformer	shape	ΔE (kJ/mol)
1	C4-C5-C6-C7 63°; C8-C9-B10-O11 -157°; C9-B10-O11-H26 -176°; C9-B10-O12-H27 -2°	0.0
2	C4-C5-C6-C7 62°; C8-C9-B10-O11 27°; C9-B10-O11-H26 -3°; C9-B10-O12-H27 -176°	0.0
3	C4-C5-C6-C7 -116°; C8-C9-B10-O11 -26°; C9-B10-O11-H26 -177°; C9-B10-O12-H27 178°	19.5

## Cc1ccc([C@@H]2C=C[C@@H](C3CCC3)C=C2)cc1

conformer	shape	ΔE (kJ/mol)
1	C4-C5-C6-C7 -118°; C8-C9-C10-C11 -170°	0.0
2	C4-C5-C6-C7 -118°; C8-C9-C10-C11 55°	2.9
3	C4-C5-C6-C7 -118°; C8-C9-C10-C11 175°	5.0
4	C4-C5-C6-C7 -118°; C8-C9-C10-C11 -68°	5.4